## Conformers of S[C@@H](C[C@@H]1CCC[C@H]2CCS[C@H]21)CN1CCC[C@H]2C[C@H]21, calculated (isolated molecules, atoms numbered as in the SMILES, hydrogens last, from a machine-learned potential, ±0.004 eV)

conformer,shape,energy above the lowest (eV)
1,H21-S1-C2-C3 -168°; S1-C2-C3-C4 84°; C2-C3-C4-C5 -68°; S1-C2-C13-N14 64°; C2-C13-N14-C15 -166°,0.000
2,H21-S1-C2-C3 -54°; S1-C2-C3-C4 -62°; C2-C3-C4-C5 -59°; S1-C2-C13-N14 173°; C2-C13-N14-C15 167°,0.035
3,H21-S1-C2-C3 36°; S1-C2-C3-C4 80°; C2-C3-C4-C5 -67°; S1-C2-C13-N14 50°; C2-C13-N14-C15 65°,0.051
4,H21-S1-C2-C3 -65°; S1-C2-C3-C4 -92°; C2-C3-C4-C5 -174°; S1-C2-C13-N14 173°; C2-C13-N14-C15 167°,0.059
5,H21-S1-C2-C3 -55°; S1-C2-C3-C4 -60°; C2-C3-C4-C5 -58°; S1-C2-C13-N14 177°; C2-C13-N14-C15 -71°,0.081